**Conformers (computed, gas phase, atoms numbered as in the SMILES, hydrogens last, ±0.004 eV)**

CC(=O)O[C@H](CCl)CBr:

conformer: shape, ΔE (eV)
1: C1-C2-O4-C5 -179°; C2-O4-C5-C6 -159°; O4-C5-C6-Cl7 175°; O4-C5-C8-Br9 59°, 0.000
2: C1-C2-O4-C5 -179°; C2-O4-C5-C6 -82°; O4-C5-C6-Cl7 178°; O4-C5-C8-Br9 64°, 0.019
3: C1-C2-O4-C5 179°; C2-O4-C5-C6 -158°; O4-C5-C6-Cl7 69°; O4-C5-C8-Br9 61°, 0.029
4: C1-C2-O4-C5 180°; C2-O4-C5-C6 -119°; O4-C5-C6-Cl7 64°; O4-C5-C8-Br9 -65°, 0.083
5: C1-C2-O4-C5 -174°; C2-O4-C5-C6 61°; O4-C5-C6-Cl7 57°; O4-C5-C8-Br9 -160°, 0.099

CC(=O)O[C@H](CCl)CC#N:

1: C1-C2-O4-C5 -179°; C2-O4-C5-C6 -161°; O4-C5-C6-Cl7 175°; O4-C5-C8-C9 58°, 0.000
2: C1-C2-O4-C5 179°; C2-O4-C5-C6 -77°; O4-C5-C6-Cl7 -59°; O4-C5-C8-C9 -177°, 0.017
3: C1-C2-O4-C5 -179°; C2-O4-C5-C6 -82°; O4-C5-C6-Cl7 178°; O4-C5-C8-C9 62°, 0.019
4: C1-C2-O4-C5 179°; C2-O4-C5-C6 -156°; O4-C5-C6-Cl7 -64°; O4-C5-C8-C9 180°, 0.028
5: C1-C2-O4-C5 178°; C2-O4-C5-C6 -158°; O4-C5-C6-Cl7 68°; O4-C5-C8-C9 62°, 0.035

CC(=O)O[C@H](CCl)CC(N)=O:

1: C1-C2-O4-C5 177°; C2-O4-C5-C6 -163°; O4-C5-C6-Cl7 66°; O4-C5-C8-C9 -146°; C5-C8-C9-N10 78°; hydrogen bond N10-H···O3 2.25 Å, 0.000
2: C1-C2-O4-C5 170°; C2-O4-C5-C6 -121°; O4-C5-C6-Cl7 64°; O4-C5-C8-C9 -65°; C5-C8-C9-N10 -24°; hydrogen bond N10-H···O3 2.06 Å, 0.030
3: C1-C2-O4-C5 179°; C2-O4-C5-C6 -157°; O4-C5-C6-Cl7 -66°; O4-C5-C8-C9 -173°; C5-C8-C9-N10 -176°, 0.031
4: C1-C2-O4-C5 -179°; C2-O4-C5-C6 -169°; O4-C5-C6-Cl7 170°; O4-C5-C8-C9 42°; C5-C8-C9-N10 -108°, 0.035
5: C1-C2-O4-C5 176°; C2-O4-C5-C6 -157°; O4-C5-C6-Cl7 65°; O4-C5-C8-C9 -169°; C5-C8-C9-N10 169°, 0.063

CC(=O)O[C@H](CCl)CCCO:

1: C1-C2-O4-C5 173°; C2-O4-C5-C6 -135°; O4-C5-C6-Cl7 65°; O4-C5-C8-C9 -65°; C5-C8-C9-C10 -79°; hydrogen bond O11-H···O3 2.00 Å, 0.000
2: C1-C2-O4-C5 -175°; C2-O4-C5-C6 -86°; O4-C5-C6-Cl7 173°; O4-C5-C8-C9 -78°; C5-C8-C9-C10 55°, 0.054
3: C1-C2-O4-C5 -170°; C2-O4-C5-C6 -89°; O4-C5-C6-Cl7 175°; O4-C5-C8-C9 -57°; C5-C8-C9-C10 -56°, 0.086
4: C1-C2-O4-C5 179°; C2-O4-C5-C6 -77°; O4-C5-C6-Cl7 -65°; O4-C5-C8-C9 179°; C5-C8-C9-C10 56°, 0.102
5: C1-C2-O4-C5 180°; C2-O4-C5-C6 -77°; O4-C5-C6-Cl7 -61°; O4-C5-C8-C9 -65°; C5-C8-C9-C10 180°, 0.105

CC(=O)O[C@H](CCl)CCO:

1: C1-C2-O4-C5 174°; C2-O4-C5-C6 -139°; O4-C5-C6-Cl7 65°; O4-C5-C8-C9 -64°; C5-C8-C9-O10 -60°; hydrogen bond O10-H···O3 2.00 Å, 0.000
2: C1-C2-O4-C5 180°; C2-O4-C5-C6 -76°; O4-C5-C6-Cl7 -65°; O4-C5-C8-C9 175°; C5-C8-C9-O10 54°, 0.122
3: C1-C2-O4-C5 180°; C2-O4-C5-C6 -77°; O4-C5-C6-Cl7 -65°; O4-C5-C8-C9 176°; C5-C8-C9-O10 53°, 0.140
4: C1-C2-O4-C5 -176°; C2-O4-C5-C6 -82°; O4-C5-C6-Cl7 176°; O4-C5-C8-C9 -64°; C5-C8-C9-O10 -58°, 0.145
5: C1-C2-O4-C5 178°; C2-O4-C5-C6 -151°; O4-C5-C6-Cl7 69°; O4-C5-C8-C9 58°; C5-C8-C9-O10 72°, 0.153

CC(=O)O[C@H](CCl)Cc1ccc([N+](=O)[O-])cc1:

1: C1-C2-O4-C5 -178°; C2-O4-C5-C6 -154°; O4-C5-C6-Cl7 -66°; O4-C5-C8-C9 -175°; C5-C8-C9-C10 -102°, 0.000
2: C1-C2-O4-C5 179°; C2-O4-C5-C6 -77°; O4-C5-C6-Cl7 -62°; O4-C5-C8-C9 -177°; C5-C8-C9-C10 77°, 0.005
3: C1-C2-O4-C5 -179°; C2-O4-C5-C6 -81°; O4-C5-C6-Cl7 178°; O4-C5-C8-C9 64°; C5-C8-C9-C10 -82°, 0.013
4: C1-C2-O4-C5 -177°; C2-O4-C5-C6 -85°; O4-C5-C6-Cl7 175°; O4-C5-C8-C9 -67°; C5-C8-C9-C10 -84°, 0.020
5: C1-C2-O4-C5 178°; C2-O4-C5-C6 -156°; O4-C5-C6-Cl7 68°; O4-C5-C8-C9 -170°; C5-C8-C9-C10 71°, 0.030